## Dissociation curves (calculated, isolated molecules, molecules kept rigid in the shapes that they have in contact, zero with the same shapes far apart, machine-learned potential, ±0.1 kcal/mol)

### CC[C@@H]1CN1 and trimethylamine, CN(C)C, H···N

distance (Å): energy (kcal/mol)
1.73: -2.0
1.93: -4.7
2.13: -5.3
2.33: -5.0
2.53: -4.3
2.83: -3.3
3.13: -2.4
3.63: -1.4
4.13: -0.9
5.13: -0.4
6.13: -0.2
8.13: -0.1

### CCCBr and hydrogen cyanide, C#N, Br···C

3.09: -1.9
3.29: -3.3
3.49: -3.6
3.69: -3.4
3.89: -3.0
4.19: -2.4
4.49: -1.9
4.99: -1.3
5.49: -0.9
6.49: -0.4
7.49: -0.2
9.49: -0.1

### CC(=S)CO and acetamide, CC(N)=O, H···O

1.41: -4.2
1.61: -9.5
1.81: -10.6
2.01: -10.0
2.21: -8.8
2.51: -6.9
2.81: -5.2
3.31: -3.3
3.81: -2.1
4.81: -1.0
5.81: -0.5
7.81: -0.2

### dimethylamine, CNC and trimethylamine, CN(C)C, H···N

1.77: -1.8
1.97: -4.6
2.17: -5.2
2.37: -4.9
2.57: -4.2
2.87: -3.2
3.17: -2.3
3.67: -1.3
4.17: -0.8
5.17: -0.3
6.17: -0.1
8.17: 0.0

### acetaldehyde, CC=O and OC=O, O···H

1.34: -2.5
1.54: -9.6
1.74: -11.1
1.94: -10.4
2.14: -8.9
2.44: -6.6
2.74: -4.8
3.24: -2.9
3.74: -1.8
4.74: -0.8
5.74: -0.4
7.74: -0.2

### NCBr and formamide, NC=O, Br···H

2.48: -4.1
2.68: -7.6
2.88: -8.5
3.08: -8.0
3.28: -7.0
3.58: -5.5
3.88: -4.2
4.38: -2.6
4.88: -1.7
5.88: -0.8
6.88: -0.5
8.88: -0.2